A relaxed molecule: calculated positions (Å); atoms in the order of the SMILES, hydrogens last

**CC(C)/C=N\OC(=O)CN(C)C**

C1: at (-0.60, -4.27, 0.84)
C2: at (-0.17, -3.00, 0.13)
C3: at (-0.06, -3.21, -1.39)
C4: at (-1.14, -1.90, 0.41)
N5: at (-0.94, -0.64, 0.36)
O6: at (0.41, -0.38, 0.00)
C7: at (0.71, 0.96, -0.06)
O8: at (1.83, 1.25, -0.36)
C9: at (-0.40, 1.95, 0.27)
N10: at (-0.03, 3.34, 0.19)
C11: at (0.31, 3.79, -1.15)
C12: at (0.95, 3.75, 1.18)
H13: at (-1.57, -4.61, 0.47)
H14: at (0.12, -5.07, 0.65)
H15: at (-0.67, -4.13, 1.91)
H16: at (0.81, -2.68, 0.49)
H17: at (-1.03, -3.50, -1.80)
H18: at (0.28, -2.31, -1.88)
H19: at (0.64, -4.01, -1.60)
H20: at (-2.16, -2.14, 0.67)
H21: at (-1.23, 1.75, -0.41)
H22: at (-0.77, 1.72, 1.27)
H23: at (-0.48, 3.49, -1.84)
H24: at (1.26, 3.38, -1.51)
H25: at (0.37, 4.87, -1.15)
H26: at (1.95, 3.34, 0.99)
H27: at (1.02, 4.83, 1.18)
H28: at (0.62, 3.43, 2.17)

Bonds of each atom but hydrogen, with their lengths:
C1: C2 1.52, H13 1.09, H14 1.09, H15 1.08
C2: C1 1.52, C3 1.54, C4 1.49, H16 1.09
C3: C2 1.54, H17 1.09, H18 1.08, H19 1.08
C4: C2 1.49, N5 1.28, H20 1.08
N5: C4 1.28, O6 1.42
O6: N5 1.42, C7 1.37
C7: O6 1.37, O8 1.20, C9 1.52
O8: C7 1.20
C9: C7 1.52, N10 1.44, H21 1.09, H22 1.09
N10: C9 1.44, C11 1.45, C12 1.45
C11: N10 1.45, H23 1.09, H24 1.10, H25 1.08
C12: N10 1.45, H26 1.10, H27 1.08, H28 1.09

Angles: C1–C2–C3 112°, C1–C2–C4 110°, C3–C2–C4 109°, C2–C4–N5 128°, C4–N5–O6 110°, N5–O6–C7 113°, O6–C7–O8 117°, O6–C7–C9 118°, O8–C7–C9 125°, C7–C9–N10 115°, C9–N10–C11 114°, C9–N10–C12 114°, C11–N10–C12 113°

C4=N5 Z: C2 and O6 on the same side